## Calculated bonds broken and formed (gas phase, 298.15 K, bond dissociation enthalpies in kJ/mol, machine-learned potential, ±1.8 kJ/mol)

COC(=O)C1CO1 + [H][H] → C + O=C(O)C1CO1; broken C-O in COC(=O)C1CO1 372, H-H in [H][H] 435; formed C-H in C 438, O-H in O=C(O)C1CO1 463; ΔH 807 - 901 = -94 kJ/mol